**Calculated conformers (isolated molecules, atoms numbered as in the SMILES, hydrogens last, from a machine-learned potential, ±0.4 kJ/mol)**

**CS(=O)(=O)[C@@H]1[C@@H](C(F)(F)F)[C@@H](C(F)F)N[C@@H]1Cl**

conformer  shape                                                     energy above the lowest (kJ/mol)
1          C1-S2-C5-C6 -81°; C5-C6-C7-F8 -177°; C6-C11-C12-F13 172°  0.00
2          C1-S2-C5-C6 172°; C5-C6-C7-F8 -177°; C6-C11-C12-F13 173°  3.18
3          C1-S2-C5-C6 40°; C5-C6-C7-F8 169°; C6-C11-C12-F13 63°     4.97
4          C1-S2-C5-C6 33°; C5-C6-C7-F8 61°; C6-C11-C12-F13 172°     6.89

**CS(=O)(=O)[C@@H]1[C@@H](C(F)(F)F)[C@H](C(F)F)N[C@@H]1Cl**

conformer  shape                                                    energy above the lowest (kJ/mol)
1          C1-S2-C5-C6 -93°; C5-C6-C7-F8 52°; C6-C11-C12-F13 70°    0.00
2          C1-S2-C5-C6 35°; C5-C6-C7-F8 169°; C6-C11-C12-F13 68°    4.03
3          C1-S2-C5-C6 39°; C5-C6-C7-F8 -75°; C6-C11-C12-F13 -54°   7.37
4          C1-S2-C5-C6 -92°; C5-C6-C7-F8 -73°; C6-C11-C12-F13 -56°  9.34
5          C1-S2-C5-C6 -168°; C5-C6-C7-F8 57°; C6-C11-C12-F13 62°   11.79

**CS(=O)(=O)[C@@H]1[C@H](C(F)(F)F)[C@@H](C(F)F)N[C@H]1Cl**

conformer  shape                                                    energy above the lowest (kJ/mol)
1          C1-S2-C5-C6 55°; C5-C6-C7-F8 53°; C6-C11-C12-F13 170°    0.00
2          C1-S2-C5-C6 -80°; C5-C6-C7-F8 49°; C6-C11-C12-F13 173°   3.09
3          C1-S2-C5-C6 -84°; C5-C6-C7-F8 -75°; C6-C11-C12-F13 44°   9.09
4          C1-S2-C5-C6 -176°; C5-C6-C7-F8 40°; C6-C11-C12-F13 -73°  13.29
5          C1-S2-C5-C6 51°; C5-C6-C7-F8 -73°; C6-C11-C12-F13 -77°   13.58

**COC/C=N/OC(C)=O**

conformer  shape                                                                     energy above the lowest (kJ/mol)
1          C1-O2-C3-C4 -75°; O2-C3-C4-N5 121°; C4-N5-O6-C7 176°; N5-O6-C7-C8 179°    0.00
2          C1-O2-C3-C4 -73°; O2-C3-C4-N5 122°; C4-N5-O6-C7 178°; N5-O6-C7-C8 0°      0.51
3          C1-O2-C3-C4 180°; O2-C3-C4-N5 130°; C4-N5-O6-C7 -180°; N5-O6-C7-C8 -178°  1.42
4          C1-O2-C3-C4 179°; O2-C3-C4-N5 127°; C4-N5-O6-C7 177°; N5-O6-C7-C8 0°      1.45
5          C1-O2-C3-C4 81°; O2-C3-C4-N5 123°; C4-N5-O6-C7 178°; N5-O6-C7-C8 0°       6.54

**COC/C=N\OC(C)=O**

conformer  shape                                                                      energy above the lowest (kJ/mol)
1          C1-O2-C3-C4 -179°; O2-C3-C4-N5 179°; C4-N5-O6-C7 -179°; N5-O6-C7-C8 1°     0.00
2          C1-O2-C3-C4 -180°; O2-C3-C4-N5 178°; C4-N5-O6-C7 -176°; N5-O6-C7-C8 -178°  4.12
3          C1-O2-C3-C4 -77°; O2-C3-C4-N5 172°; C4-N5-O6-C7 -178°; N5-O6-C7-C8 0°      4.28
4          C1-O2-C3-C4 -73°; O2-C3-C4-N5 114°; C4-N5-O6-C7 -179°; N5-O6-C7-C8 179°    10.92

**Nc1cc(S(N)(=O)=O)c(N)c(S(N)(=O)=O)n1**

conformer  shape                                                                                                                                                                  energy above the lowest (kJ/mol)
1          H17-N1-C2-C3 30°; C3-C4-S5-N6 115°; C4-S5-N6-H20 -72°; C4-C9-N10-H22 -42°; C9-C11-S12-N13 -142°; hydrogen bond N10-H···O7 2.13 Å; hydrogen bond N10-H···O15 1.98 Å     0.00
2          H17-N1-C2-C3 164°; C3-C4-S5-N6 116°; C4-S5-N6-H20 57°; C4-C9-N10-H22 -176°; C9-C11-S12-N13 122°; hydrogen bond N10-H···O15 1.95 Å; hydrogen bond N10-H···O7 2.16 Å     7.26
3          H17-N1-C2-C3 32°; C3-C4-S5-N6 109°; C4-S5-N6-H20 101°; C4-C9-N10-H22 -169°; C9-C11-S12-N13 -143°; hydrogen bond N10-H···O15 1.98 Å; hydrogen bond N10-H···O8 2.09 Å    8.21
4          H17-N1-C2-C3 165°; C3-C4-S5-N6 110°; C4-S5-N6-H20 -124°; C4-C9-N10-H22 -171°; C9-C11-S12-N13 -130°; hydrogen bond N10-H···O14 1.95 Å; hydrogen bond N10-H···O7 2.09 Å  15.62
5          H17-N1-C2-C3 -164°; C3-C4-S5-N6 112°; C4-S5-N6-H20 92°; C4-C9-N10-H22 -175°; C9-C11-S12-N13 122°; hydrogen bond N10-H···O14 1.94 Å; hydrogen bond N10-H···O7 2.13 Å    16.67